Bond lengths and angles (calculated, isolated molecules, atoms numbered as in the SMILES, hydrogens last)

COCCN(C)/C=C\C#N

bond: length (Å)
- C1-O2: 1.410
- O2-C3: 1.412
- C3-C4: 1.514
- C4-N5: 1.451
- N5-C6: 1.451
- N5-C7: 1.347
- C7=C8: 1.362
- C8-C9: 1.417
- C9#N10: 1.162

angle: value (degrees)
- C1-O2-C3: 111.3
- O2-C3-C4: 108.4
- C3-C4-N5: 113.6
- C4-N5-C6: 117.0
- C4-N5-C7: 122.3
- C6-N5-C7: 119.9
- N5-C7-C8: 131.2
- C7-C8-C9: 127.2
- C8-C9-N10: 178.4

COCCN(C)/C=C/C(F)F

bond: length (Å)
- C1-O2: 1.410
- O2-C3: 1.411
- C3-C4: 1.516
- C4-N5: 1.445
- N5-C6: 1.450
- N5-C7: 1.361
- C7=C8: 1.348
- C8-C9: 1.470
- C9-F10: 1.370
- C9-F11: 1.370

angle: value (degrees)
- C1-O2-C3: 111.4
- O2-C3-C4: 108.4
- C3-C4-N5: 114.4
- C4-N5-C6: 118.1
- C4-N5-C7: 119.6
- C6-N5-C7: 119.4
- N5-C7-C8: 127.9
- C7-C8-C9: 119.6
- C8-C9-F10: 111.3
- C8-C9-F11: 111.6
- F10-C9-F11: 104.9

COCCN(C)/C=C\C(F)F

bond: length (Å)
- C1-O2: 1.410
- O2-C3: 1.408
- C3-C4: 1.515
- C4-N5: 1.448
- N5-C6: 1.447
- N5-C7: 1.365
- C7=C8: 1.349
- C8-C9: 1.480
- C9-F10: 1.376
- C9-F11: 1.364

angle: value (degrees)
- C1-O2-C3: 111.6
- O2-C3-C4: 108.7
- C3-C4-N5: 114.4
- C4-N5-C6: 117.7
- C4-N5-C7: 117.4
- C6-N5-C7: 122.2
- N5-C7-C8: 131.8
- C7-C8-C9: 128.9
- C8-C9-F10: 112.0
- C8-C9-F11: 109.1
- F10-C9-F11: 105.5

COCCN(C)/C=C/C(N)=O

bond: length (Å)
- C1-O2: 1.410
- O2-C3: 1.409
- C3-C4: 1.514
- C4-N5: 1.448
- N5-C6: 1.446
- N5-C7: 1.353
- C7=C8: 1.352
- C8-C9: 1.467
- C9-N10: 1.373
- C9=O11: 1.223

angle: value (degrees)
- C1-O2-C3: 111.6
- O2-C3-C4: 108.5
- C3-C4-N5: 113.9
- C4-N5-C6: 119.2
- C4-N5-C7: 118.6
- C6-N5-C7: 119.0
- N5-C7-C8: 127.3
- C7-C8-C9: 117.9
- C8-C9-N10: 114.9
- C8-C9-O11: 124.2
- N10-C9-O11: 120.8

COCCN(C)/C=C/CCl

bond: length (Å)
- C1-O2: 1.410
- O2-C3: 1.409
- C3-C4: 1.516
- C4-N5: 1.449
- N5-C6: 1.447
- N5-C7: 1.371
- C7=C8: 1.346
- C8-C9: 1.478
- C9-Cl10: 1.818

angle: value (degrees)
- C1-O2-C3: 111.5
- O2-C3-C4: 108.8
- C3-C4-N5: 114.8
- C4-N5-C6: 118.2
- C4-N5-C7: 116.8
- C6-N5-C7: 117.7
- N5-C7-C8: 127.3
- C7-C8-C9: 120.6
- C8-C9-Cl10: 111.9

COCCN(C)/C=C\CCl

bond: length (Å)
- C1-O2: 1.409
- O2-C3: 1.411
- C3-C4: 1.512
- C4-N5: 1.453
- N5-C6: 1.453
- N5-C7: 1.372
- C7=C8: 1.351
- C8-C9: 1.478
- C9-Cl10: 1.826

angle: value (degrees)
- C1-O2-C3: 111.5
- O2-C3-C4: 109.1
- C3-C4-N5: 113.9
- C4-N5-C6: 114.7
- C4-N5-C7: 121.5
- C6-N5-C7: 116.8
- N5-C7-C8: 131.0
- C7-C8-C9: 128.0
- C8-C9-Cl10: 113.7